Calculated bond strengths (gas phase, 298.15 K, some bonds left out, ±0.02 eV)

CP(C)(=O)CCCCN:

bond: radicals formed | bond dissociation enthalpy (eV)
C-P: methyl radical, [CH3] + C[P](=O)CCCCN | 3.749
C-P: C[P](C)=O + [CH2]CCCN | 3.744
C-C: [CH2]P(C)(C)=O + [CH2]CCN | 3.925
C-C: [CH2]CP(C)(C)=O + [CH2]CN | 3.888
C-C: [CH2]CCP(C)(C)=O + [CH2]N | 3.613
C-N: [CH2]CCCP(C)(C)=O + amino radical, [NH2] | 3.763
C-H: [CH2]P(C)(=O)CCCCN + hydrogen atom, [H] | 4.467
C-H: CP(C)(=O)[CH]CCCN + hydrogen atom, [H] | 4.178
C-H: CP(C)(=O)C[CH]CCN + hydrogen atom, [H] | 4.123
C-H: CP(C)(=O)CC[CH]CN + hydrogen atom, [H] | 4.224
C-H: CP(C)(=O)CCC[CH]N + hydrogen atom, [H] | 3.920
N-H: CP(C)(=O)CCCC[NH] + hydrogen atom, [H] | 4.337

COC(O)(CO)C(C)=O:

C-O: methoxy radical, C[O] + CC(=O)[C](O)CO | 3.283
C-O: CO[C](CO)C(C)=O + hydroxyl radical, [OH] | 3.913
C-C: CO[C](O)C(C)=O + [CH2]O | 3.011
C-O: [CH2]C(O)(OC)C(C)=O + hydroxyl radical, [OH] | 4.173
C-C: CO[C](O)CO + acetyl radical, C[C]=O | 3.547
C-C: COC(O)([C]=O)CO + methyl radical, [CH3] | 3.837
C-H: [CH2]OC(O)(CO)C(C)=O + hydrogen atom, [H] | 4.179
C-H: COC(O)([CH]O)C(C)=O + hydrogen atom, [H] | 4.093
O-H: COC(O)(C[O])C(C)=O + hydrogen atom, [H] | 4.648
C-H: [CH2]C(=O)C(O)(CO)OC + hydrogen atom, [H] | 4.161

CSCCCF:

C-S: methyl radical, [CH3] + FCCC[S] | 3.173
C-S: C[S] + [CH2]CCF | 3.167
C-C: [CH2]SC + [CH2]CF | 3.588
C-C: [CH2]CSC + [CH2]F | 3.954
C-F: [CH2]CCSC + fluorine atom, [F] | 4.913
C-H: [CH2]SCCCF + hydrogen atom, [H] | 4.043
C-H: CS[CH]CCF + hydrogen atom, [H] | 4.028
C-H: CSC[CH]CF + hydrogen atom, [H] | 4.293
C-H: CSCC[CH]F + hydrogen atom, [H] | 4.335

C#CCC1COC(=O)C1:

C-C: [C]#C + [CH2]C1COC(=O)C1 | 5.460
C-C: C#C[CH2] + O=C1C[CH]CO1 | 3.359
C-H: [C]#CCC1COC(=O)C1 + hydrogen atom, [H] | 5.788
C-H: C#C[CH]C1COC(=O)C1 + hydrogen atom, [H] | 3.872
C-H: C#CC[C]1COC(=O)C1 + hydrogen atom, [H] | 4.268
C-H: C#CCC1[CH]OC(=O)C1 + hydrogen atom, [H] | 4.223
C-H: C#CCC1[CH]C(=O)OC1 + hydrogen atom, [H] | 4.172

CN(C)C(=O)CO:

C-N: methyl radical, [CH3] + C[N]C(=O)CO | 3.915
C-N: C[N]C + O=[C]CO | 4.077
C-C: CN(C)[C]=O + [CH2]O | 3.669
C-O: [CH2]C(=O)N(C)C + hydroxyl radical, [OH] | 4.069
C-H: [CH2]N(C)C(=O)CO + hydrogen atom, [H] | 4.026
C-H: CN(C)C(=O)[CH]O + hydrogen atom, [H] | 3.702
O-H: CN(C)C(=O)C[O] + hydrogen atom, [H] | 4.754

CC(=O)CC(O)C(=O)O:

C-C: methyl radical, [CH3] + O=[C]CC(O)C(=O)O | 3.803
C-C: acetyl radical, C[C]=O + [CH2]C(O)C(=O)O | 3.739
C-C: [CH2]C(C)=O + O=C(O)[CH]O | 3.094
C-O: CC(=O)C[CH]C(=O)O + hydroxyl radical, [OH] | 3.955
C-C: CC(=O)C[CH]O + O=[C]O | 3.822
C-O: CC(=O)CC(O)[C]=O + hydroxyl radical, [OH] | 4.791
C-H: [CH2]C(=O)CC(O)C(=O)O + hydrogen atom, [H] | 4.181
C-H: CC(=O)[CH]C(O)C(=O)O + hydrogen atom, [H] | 4.006
C-H: CC(=O)C[C](O)C(=O)O + hydrogen atom, [H] | 3.685
O-H: CC(=O)CC([O])C(=O)O + hydrogen atom, [H] | 4.736
O-H: CC(=O)CC(O)C([O])=O + hydrogen atom, [H] | 4.837

S=Cc1cccs1:

C-C: [CH]=S + [c]1cccs1 | 4.727
C-H: S=[C]c1cccs1 + hydrogen atom, [H] | 3.943
C-H: S=Cc1[c]ccs1 + hydrogen atom, [H] | 5.029
C-H: S=Cc1c[c]cs1 + hydrogen atom, [H] | 5.012
C-H: S=Cc1cc[c]s1 + hydrogen atom, [H] | 5.084

CSC1CSCS1:

C-S: methyl radical, [CH3] + [S]C1CSCS1 | 3.156
C-S: C[S] + [CH]1CSCS1 | 2.818
C-H: [CH2]SC1CSCS1 + hydrogen atom, [H] | 4.102
C-H: CS[C]1CSCS1 + hydrogen atom, [H] | 3.850
C-H: CSC1[CH]SCS1 + hydrogen atom, [H] | 3.900
C-H: CSC1CS[CH]S1 + hydrogen atom, [H] | 3.798